Geometry of C=C[C@@H](CC)S/C=C\Oc1ccccc1, C13H16OS, computed (gas phase, Å, at the energy minimum)

31
C=C[C@@H](CC)S/C=C\Oc1ccccc1 C13H16OS
H -3.000 -2.091 -1.862
C -2.468 1.019 -4.286
C -3.633 -1.285 -1.513
C -0.871 -0.332 0.544
C 2.667 -1.204 2.101
H -3.490 0.670 -4.146
O 0.942 0.476 1.800
H -2.480 1.823 -5.020
C 4.086 0.675 3.590
H 2.130 -1.918 1.495
H 2.418 1.989 3.201
H -2.437 2.340 -2.577
H -0.846 1.857 -3.139
H -4.631 -1.539 -1.188
C 2.144 0.065 2.319
C 2.850 1.010 3.057
C -1.829 0.393 -1.919
H -3.840 0.770 -1.135
H -0.006 -1.339 2.200
C -1.864 1.498 -2.974
C -3.195 -0.026 -1.493
H -1.278 -0.467 -2.307
S -0.889 1.064 -0.502
H -1.887 0.195 -4.701
C 3.906 -1.529 2.650
H -1.660 -1.062 0.422
H 4.634 1.408 4.164
H 4.315 -2.515 2.481
C 4.617 -0.598 3.395
H 5.578 -0.857 3.815
C 0.014 -0.491 1.528

Rotational constants (GHz): 1.498, 0.185, 0.178